Computed electron affinities of radicals (isolated molecules, 298.15 K, ±2 kJ/mol)

radical: anion; electron affinity (kJ/mol)
- [C]#Cc1ccc2c(S(C)(=O)=O)c[nH]c2c1: [C-]#Cc1ccc2c(S(C)(=O)=O)c[nH]c2c1; 324.3
- C#Cc1ccc2c(S([CH2])(=O)=O)c[nH]c2c1: C#Cc1ccc2c(S([CH2-])(=O)=O)c[nH]c2c1; 225.1
- C#Cc1ccc2c(c1)[N]C=C2S(C)(=O)=O: C#Cc1ccc2c(S(C)(=O)=O)c[n-]c2c1; 345.2
- [C]#Cc1ccc2c([N+](=O)[O-])c[nH]c2c1: [C-]#Cc1ccc2c([N+](=O)[O-])c[nH]c2c1; 329.9
- C#Cc1ccc2c(c1)[N]C=C2[N+](=O)[O-]: C#Cc1ccc2c([N+](=O)[O-])c[n-]c2c1; 355.8
- C=CC1=C[N]c2cc(C#N)ccc21: C=Cc1c[n-]c2cc(C#N)ccc12; 291.5
- C=CC1=C[N]c2cc(C(C)(C)C)ccc21: C=Cc1c[n-]c2cc(C(C)(C)C)ccc12; 234.6
- C=CC1=C[N]c2cc(C(C)=O)ccc21: C=Cc1c[n-]c2cc(C(C)=O)ccc12; 273.9
- [CH2]C(=O)c1ccc2c(C=C)c[nH]c2c1: C=Cc1c[nH]c2cc(C([CH2-])=O)ccc12; 199.9
- C=CC1=C[N]c2cc(C(F)(F)F)ccc21: C=Cc1c[n-]c2cc(C(F)(F)F)ccc12; 277.3